Calculated positions (Å), relaxed molecules. Atoms in the order of the SMILES, hydrogens last

O=[N+]([O-])CO[SiH2]C1CC1

atom x y z
O1 2.248 3.345 0.611
N2 1.626 2.317 0.421
O3 0.966 1.708 1.247
C4 1.734 1.719 -0.976
O5 0.751 0.812 -1.216
Si6 0.558 -0.641 -0.420
C7 -0.931 -0.711 0.636
C8 -2.274 -0.973 -0.021
C9 -1.624 -2.058 0.766
H10 1.658 2.569 -1.645
H11 2.744 1.303 -0.996
H12 0.363 -1.639 -1.492
H13 1.820 -0.912 0.298
H14 -0.960 -0.088 1.519
H15 -2.301 -1.075 -1.096
H16 -3.129 -0.475 0.409
H17 -2.033 -2.302 1.735
H18 -1.214 -2.898 0.223

Bonds of each atom but hydrogen, with their lengths:
O1: N2 1.216
N2: O1 1.216, O3 1.220, C4 1.523
O3: N2 1.220
C4: N2 1.523, O5 1.359, H10 1.084, H11 1.092
O5: C4 1.359, Si6 1.668
Si6: O5 1.668, C7 1.827, H12 1.478, H13 1.477
C7: Si6 1.827, C8 1.518, C9 1.520, H14 1.081
C8: C7 1.518, C9 1.490, H15 1.080, H16 1.079
C9: C7 1.520, C8 1.490, H17 1.080, H18 1.081

COCCC(=O)/C=C/[Si](C)(C)C

atom x y z
C1 -1.715 1.213 3.328
O2 -1.665 0.935 1.947
C3 -2.618 1.693 1.233
C4 -2.448 1.388 -0.241
C5 -1.128 1.934 -0.751
O6 -0.997 3.136 -0.904
C7 0.007 1.031 -1.052
C8 0.099 -0.254 -0.673
Si9 1.598 -1.326 -0.981
C10 1.065 -2.831 -1.950
C11 2.867 -0.354 -1.940
C12 2.292 -1.856 0.669
H13 -1.498 2.266 3.526
H14 -2.700 0.973 3.742
H15 -0.964 0.595 3.811
H16 -2.464 2.762 1.409
H17 -3.630 1.431 1.563
H18 -2.545 0.317 -0.408
H19 -3.233 1.899 -0.798
H20 0.821 1.528 -1.570
H21 -0.738 -0.671 -0.120
H22 1.912 -3.496 -2.127
H23 0.649 -2.551 -2.918
H24 0.305 -3.398 -1.410
H25 3.743 -0.972 -2.147
H26 3.203 0.523 -1.384
H27 2.469 -0.014 -2.897
H28 3.147 -2.521 0.536
H29 2.622 -0.994 1.249
H30 1.544 -2.388 1.257

Bonds of each atom but hydrogen, with their lengths:
C1: O2 1.410, H13 1.093, H14 1.095, H15 1.086
O2: C1 1.410, C3 1.412
C3: O2 1.412, C4 1.515, H16 1.094, H17 1.096
C4: C3 1.515, C5 1.517, H18 1.088, H19 1.090
C5: C4 1.517, O6 1.219, C7 1.481
O6: C5 1.219
C7: C5 1.481, C8 1.343, H20 1.085
C8: C7 1.343, Si9 1.868, H21 1.086
Si9: C8 1.868, C10 1.868, C11 1.864, C12 1.867
C10: Si9 1.868, H22 1.091, H23 1.090, H24 1.091
C11: Si9 1.864, H25 1.092, H26 1.091, H27 1.091
C12: Si9 1.867, H28 1.091, H29 1.090, H30 1.090